## Calculated conformers (isolated molecules, atoms numbered as in the SMILES, hydrogens last, from a machine-learned potential, ±0.004 eV)

### CO[C@H]1[C@H]([C@@H](C)C#Cn2ccnc2)c2cncnc2N1[Si](C)(C)C

| conformer | shape | energy above the lowest (eV) |
| --- | --- | --- |
| 1 | C1-O2-C3-C4 -61°; C3-C4-C5-C6 175°; C19-N20-Si21-C22 -173° | 0.000 |
| 2 | C1-O2-C3-C4 -61°; C3-C4-C5-C6 175°; C19-N20-Si21-C22 -54° | 0.001 |
| 3 | C1-O2-C3-C4 81°; C3-C4-C5-C6 174°; C19-N20-Si21-C22 -177° | 0.049 |
| 4 | C1-O2-C3-C4 82°; C3-C4-C5-C6 -58°; C19-N20-Si21-C22 -177° | 0.079 |
| 5 | C1-O2-C3-C4 82°; C3-C4-C5-C6 -57°; C19-N20-Si21-C22 -177° | 0.083 |

### CO[C@H]1[C@@H]([C@H](C)C#Cn2ccnc2)c2cncnc2N1[Si](C)(C)C

| conformer | shape | energy above the lowest (eV) |
| --- | --- | --- |
| 1 | C1-O2-C3-C4 -69°; C3-C4-C5-C6 -58°; C19-N20-Si21-C22 -176° | 0.000 |
| 2 | C1-O2-C3-C4 -69°; C3-C4-C5-C6 -58°; C19-N20-Si21-C22 -56° | 0.001 |
| 3 | C1-O2-C3-C4 -69°; C3-C4-C5-C6 -58°; C19-N20-Si21-C22 64° | 0.009 |
| 4 | C1-O2-C3-C4 175°; C3-C4-C5-C6 -58°; C19-N20-Si21-C22 -167° | 0.020 |
| 5 | C1-O2-C3-C4 175°; C3-C4-C5-C6 -58°; C19-N20-Si21-C22 -49° | 0.024 |